**Proton affinities of CC(C)C(=O)C=CC(O)B(O)O (computed, isolated molecules, 298.15 K, ±0.02 eV)**

ion formed: atom | proton affinity (eV)
CC(C)C(=[OH+])C=CC(O)B(O)O: O | 8.950
CC(C)C(=O)C=CC([OH2+])B(O)O: O | 8.565